Bonds broken and formed (calculated, isolated molecules, 298.15 K, bond dissociation enthalpies in kcal/mol, from a machine-learned potential, ±0.5 kcal/mol)

COC(=O)C1CCCC(Cl)O1 + N (ammonia) -> COC(=O)C1CCCC(N)O1 + Cl (hydrogen chloride): ΔH -1.2 kcal/mol
  broken: C-Cl in COC(=O)C1CCCC(Cl)O1 85.2, N-H in N (ammonia) 107.2
  formed: C-N in COC(=O)C1CCCC(N)O1 90.6, Cl-H in Cl (hydrogen chloride) 103.0

CC(=O)Nc1cccc2ccc(C3CC3)cc12 + Cl (hydrogen chloride) -> CC(=O)Nc1cccc2cc(Cl)c(C3CC3)cc12 + [H][H] (hydrogen): ΔH 15.2 kcal/mol
  broken: C-H in CC(=O)Nc1cccc2ccc(C3CC3)cc12 112.3, Cl-H in Cl (hydrogen chloride) 103.0
  formed: C-Cl in CC(=O)Nc1cccc2cc(Cl)c(C3CC3)cc12 96.0, H-H in [H][H] (hydrogen) 104.1

CC#CCC(Br)CC + OO (hydrogen peroxide) -> O (water) + CC#CCC(Br)CCO: ΔH -61.1 kcal/mol
  broken: H-C in CC#CCC(Br)CC 101.8, O-O in OO (hydrogen peroxide) 50.1
  formed: H-O in O (water) 118.6, C-O in CC#CCC(Br)CCO 94.4

CO[SiH2]CF + F (hydrogen fluoride) -> FCF + CO[SiH3]: ΔH 9.2 kcal/mol
  broken: C-Si in CO[SiH2]CF 85.2, F-H in F (hydrogen fluoride) 136.3
  formed: C-F in FCF 119.6, Si-H in CO[SiH3] 92.7

C=CCC(=O)COC(C)=O + O (water) -> C=CO (vinyl alcohol) + CC(=O)COC(C)=O: ΔH 6.6 kcal/mol
  broken: C-C in C=CCC(=O)COC(C)=O 94.5, O-H in O (water) 118.6
  formed: C-O in C=CO (vinyl alcohol) 109.7, C-H in CC(=O)COC(C)=O 96.8